# Dissociation curves of C[S@@](=O)[C@@H](O)S and fluorobenzene, Fc1ccccc1, S···C, computed (gas phase, molecules kept rigid in the shapes that they have in contact, zero with the same shapes far apart, ±0.1 kcal/mol)

distance (Å): energy (kcal/mol)
- 3.04: -2.8
- 3.24: -5.1
- 3.44: -5.7
- 3.64: -5.4
- 3.84: -4.7
- 4.14: -3.7
- 4.44: -2.8
- 4.94: -1.7
- 5.44: -1.1
- 6.44: -0.5
- 7.44: -0.3
- 9.44: -0.1